Bond lengths and angles, calculated (gas phase, atoms numbered as in the SMILES, hydrogens last)

CSCN(C)/C=C\c1ccc(N)cc1

| bond | length (Å) |
| --- | --- |
| C1-S2 | 1.803 |
| S2-C3 | 1.830 |
| C3-N4 | 1.429 |
| N4-C5 | 1.444 |
| N4-C6 | 1.385 |
| C6=C7 | 1.348 |
| C7-C8 | 1.470 |
| C8:C9 | 1.399 |
| C9:C10 | 1.387 |
| C10:C11 | 1.396 |
| C11-N12 | 1.399 |
| C11:C13 | 1.395 |
| C13:C14 | 1.388 |
| C14:C8 | 1.399 |

| angle | value (degrees) |
| --- | --- |
| C1-S2-C3 | 99.4 |
| S2-C3-N4 | 116.2 |
| C3-N4-C5 | 116.2 |
| C3-N4-C6 | 118.0 |
| C5-N4-C6 | 122.5 |
| N4-C6-C7 | 129.9 |
| C6-C7-C8 | 128.8 |
| C7-C8-C9 | 120.8 |
| C7-C8-C14 | 121.8 |
| C9-C8-C14 | 117.3 |
| C8-C9-C10 | 121.6 |
| C9-C10-C11 | 120.5 |
| C10-C11-N12 | 120.7 |
| C10-C11-C13 | 118.5 |

CSCN(C)/C=C\c1cccs1

| bond | length (Å) |
| --- | --- |
| C1-S2 | 1.803 |
| S2-C3 | 1.825 |
| C3-N4 | 1.432 |
| N4-C5 | 1.445 |
| N4-C6 | 1.377 |
| C6=C7 | 1.350 |
| C7-C8 | 1.460 |
| C8:C9 | 1.373 |
| C9:C10 | 1.421 |
| C10:C11 | 1.365 |
| C11:S12 | 1.713 |
| S12:C8 | 1.727 |

| angle | value (degrees) |
| --- | --- |
| C1-S2-C3 | 99.3 |
| S2-C3-N4 | 116.0 |
| C3-N4-C5 | 116.3 |
| C3-N4-C6 | 118.1 |
| C5-N4-C6 | 122.5 |
| N4-C6-C7 | 130.4 |
| C6-C7-C8 | 127.8 |
| C7-C8-C9 | 128.9 |
| C7-C8-S12 | 120.9 |
| C9-C8-S12 | 110.2 |
| C8-C9-C10 | 113.3 |
| C9-C10-C11 | 112.5 |
| C10-C11-S12 | 111.4 |
| C11-S12-C8 | 92.6 |

Cc1ccc(/C=C/N(C)CCCO)cc1

| bond | length (Å) |
| --- | --- |
| C1-C2 | 1.502 |
| C2:C3 | 1.390 |
| C3:C4 | 1.391 |
| C4:C5 | 1.398 |
| C5-C6 | 1.463 |
| C6=C7 | 1.350 |
| C7-N8 | 1.373 |
| N8-C9 | 1.441 |
| N8-C10 | 1.452 |
| C10-C11 | 1.528 |
| C11-C12 | 1.513 |
| C12-O13 | 1.424 |
| C5:C14 | 1.404 |
| C14:C15 | 1.385 |
| C15:C2 | 1.398 |

| angle | value (degrees) |
| --- | --- |
| C1-C2-C3 | 121.7 |
| C1-C2-C15 | 120.8 |
| C3-C2-C15 | 117.5 |
| C2-C3-C4 | 121.2 |
| C3-C4-C5 | 121.6 |
| C4-C5-C6 | 119.2 |
| C4-C5-C14 | 117.0 |
| C6-C5-C14 | 123.8 |
| C5-C6-C7 | 124.5 |
| C6-C7-N8 | 126.6 |
| C7-N8-C9 | 118.3 |
| C7-N8-C10 | 118.1 |
| C9-N8-C10 | 117.1 |
| N8-C10-C11 | 114.5 |

Cc1ccc(/C=C\N(C)CCCO)cc1

| bond | length (Å) |
| --- | --- |
| C1-C2 | 1.502 |
| C2:C3 | 1.395 |
| C3:C4 | 1.388 |
| C4:C5 | 1.400 |
| C5-C6 | 1.467 |
| C6=C7 | 1.353 |
| C7-N8 | 1.386 |
| N8-C9 | 1.450 |
| N8-C10 | 1.461 |
| C10-C11 | 1.528 |
| C11-C12 | 1.520 |
| C12-O13 | 1.416 |
| C5:C14 | 1.399 |
| C14:C15 | 1.389 |
| C15:C2 | 1.394 |

| angle | value (degrees) |
| --- | --- |
| C1-C2-C3 | 121.0 |
| C1-C2-C15 | 121.1 |
| C3-C2-C15 | 117.9 |
| C2-C3-C4 | 121.3 |
| C3-C4-C5 | 120.8 |
| C4-C5-C6 | 122.6 |
| C4-C5-C14 | 117.7 |
| C6-C5-C14 | 119.6 |
| C5-C6-C7 | 129.7 |
| C6-C7-N8 | 129.5 |
| C7-N8-C9 | 114.8 |
| C7-N8-C10 | 119.5 |
| C9-N8-C10 | 114.4 |
| N8-C10-C11 | 114.4 |